Heats of reaction, calculated (isolated molecules, 298.15 K, ±0.7 kcal/mol)

reaction: type | ΔH (kcal/mol) | Gibbs energy of reaction (kcal/mol)
NC1C=CC=CC=C1 + ethylene, C=C → NC1C=CC2C=CC1CC2: Diels-Alder reaction with ethylene | -28.8 | -15.2
Nc1ccc(C2C=CC=CC=C2)cc1 + chlorine, ClCl → Nc1ccc(C2C=CC=CC=C2)cc1Cl + hydrogen chloride, Cl: chlorination of the aromatic ring | -27.0 | -26.2
O=C(O)CC1C=CC=CC=C1 + chlorine, ClCl → O=C(O)CC1(Cl)C=CC=CC=C1 + hydrogen chloride, Cl: chlorination of a saturated carbon | -28.3 | -27.3
O=CC1C=CC=CC=C1 + hydrogen peroxide, OO → O=C(O)C1C=CC=CC=C1 + water, O: oxidation of the C(=O)-H group with hydrogen peroxide | -88.2 | -86.7
O=[N+]([O-])c1ccc(C2C=CC=CC=C2)cc1 + chlorine, ClCl → O=[N+]([O-])c1ccc(C2(Cl)C=CC=CC=C2)cc1 + hydrogen chloride, Cl: chlorination of a saturated carbon | -26.6 | -25.8
OC1C=CC=CC=C1 + water, O → OC1C=CCC(O)C=C1: addition of water to the C=C bond | 1.8 | 12.6
OCCC1C=CC=CC=C1 + chlorine, ClCl → OC(Cl)CC1C=CC=CC=C1 + hydrogen chloride, Cl: chlorination of a saturated carbon | -34.8 | -33.9
BrN1C=CC=CC1 + chlorine, ClCl → ClC1C=CC=CN1Br + hydrogen chloride, Cl: chlorination of a saturated carbon | -35.5 | -35.1
C#CCN1C=CC=CC1 + hydrogen chloride, Cl → C#CCN1CC=CC(Cl)C1: addition of hydrogen chloride to the C=C bond | -9.0 | 2.1
C1=CCN(C2CO2)C=C1 + water, O → OC1C=CN(C2CO2)CC1: addition of water to the C=C bond | -9.6 | 1.6
C1=CCN(c2ccccc2)C=C1 + nitric acid, O[N+](=O)[O-] → O=[N+]([O-])c1cccc(N2C=CC=CC2)c1 + water, O: nitration of the aromatic ring with nitric acid | -30.9 | -29.5
C1=CCN(c2cccs2)C=C1 + bromine, BrBr → BrC1C=CN(c2cccs2)CC1Br: addition of bromine to the C=C bond | -28.1 | -16.0